Vibrations (computed, gas phase, harmonic)

**O=C(/C=C(\O)[N+](=O)[O-])C[C@@H]1CO1, C6H7NO5**

Frequencies (harmonic, cm-1): 24, 39, 69, 86, 147, 171, 201, 298, 318, 360, 402, 460, 517, 555, 589, 701, 771, 793, 802, 849, 883, 914, 923, 928, 956, 974, 1094, 1108, 1130, 1165, 1174, 1206, 1275, 1287, 1315, 1368, 1404, 1449, 1459, 1469, 1534, 1616, 1645, 1723, 3054, 3117, 3122, 3132, 3140, 3216, 3264
Zero-point energy: 360.0 kJ/mol
Entropy at 298.15 K (vibrations below 60 cm^-1 counted as 60): 444.4 J/(mol K)
Rotational constants (GHz): 1.703, 0.523, 0.412

**FC(F)(F)O[C@@H](c1ccccc1)[C@@H]1CO1, C10H9F3O2**

Frequencies (harmonic, cm-1): 28, 39, 52, 65, 90, 143, 208, 216, 275, 318, 362, 408, 432, 463, 492, 548, 622, 632, 642, 668, 690, 711, 769, 824, 854, 861, 887, 908, 935, 991, 1009, 1016, 1018, 1047, 1058, 1076, 1109, 1119, 1168, 1175, 1181, 1195, 1201, 1228, 1273, 1288, 1315, 1325, 1350, 1361, 1400, 1443, 1489, 1532, 1535, 1636, 1656, 3066, 3123, 3145, 3182, 3188, 3196, 3204, 3211, 3223
Zero-point energy: 465.8 kJ/mol
Entropy at 298.15 K (vibrations below 60 cm^-1 counted as 60): 479.4 J/(mol K)
Rotational constants (GHz): 0.848, 0.462, 0.358

**FC(F)(F)O[C@@H](c1ccccc1)[C@H]1CO1, C10H9F3O2**

Frequencies (harmonic, cm-1): 25, 44, 52, 72, 93, 147, 199, 223, 260, 311, 375, 410, 437, 459, 497, 558, 622, 634, 643, 664, 705, 711, 772, 812, 858, 864, 889, 919, 940, 965, 989, 1009, 1019, 1048, 1060, 1090, 1101, 1110, 1170, 1175, 1176, 1185, 1201, 1226, 1271, 1285, 1318, 1326, 1353, 1377, 1392, 1440, 1491, 1531, 1535, 1636, 1656, 3065, 3119, 3146, 3170, 3186, 3197, 3208, 3217, 3218
Zero-point energy: 465.7 kJ/mol
Entropy at 298.15 K (vibrations below 60 cm^-1 counted as 60): 478.3 J/(mol K)
Rotational constants (GHz): 0.829, 0.472, 0.367

**CC(C)(C=O)[C@@]12S[C@@H]1C[C@@H](O)[C@@H](C(=O)OCO)[C@H]2/C=C\CO, C15H22O6S**

Frequencies (harmonic, cm-1): 32, 41, 57, 70, 80, 84, 102, 107, 127, 138, 142, 153, 160, 196, 207, 229, 233, 252, 259, 266, 291, 299, 312, 334, 344, 359, 385, 424, 436, 458, 472, 486, 499, 515, 518, 542, 580, 596, 618, 628, 655, 707, 766, 792, 808, 815, 834, 883, 907, 929, 950, 960, 960, 964, 994, 1000, 1014, 1017, 1030, 1039, 1059, 1069, 1072, 1087, 1120, 1132, 1136, 1172, 1198, 1213, 1221, 1233, 1237, 1257, 1272, 1284, 1289, 1300, 1306, 1309, 1326, 1353, 1368, 1386, 1399, 1403, 1407, 1414, 1421, 1425, 1433, 1442, 1454, 1459, 1486, 1491, 1496, 1506, 1512, 1520, 1522, 1701, 1768, 1772, 2917, 3034, 3041, 3042, 3043, 3048, 3056, 3088, 3090, 3097, 3102, 3113, 3119, 3142, 3149, 3152, 3177, 3182, 3182, 3811, 3817, 3820
Zero-point energy: 955.3 kJ/mol
Entropy at 298.15 K (vibrations below 60 cm^-1 counted as 60): 659.8 J/(mol K)
Rotational constants (GHz): 0.398, 0.209, 0.169

**CC(C)(C=O)[C@@]12S[C@@H]1C[C@H](O)[C@@H](C(=O)OCO)[C@@H]2/C=C/CO, C15H22O6S**

Frequencies (harmonic, cm-1): 29, 40, 51, 72, 77, 80, 96, 113, 116, 130, 161, 165, 192, 216, 225, 230, 241, 254, 268, 277, 287, 306, 312, 336, 339, 354, 380, 390, 408, 419, 450, 473, 489, 512, 528, 542, 577, 611, 654, 676, 681, 709, 751, 766, 808, 838, 850, 891, 924, 934, 937, 966, 981, 995, 1004, 1008, 1018, 1021, 1044, 1058, 1065, 1096, 1104, 1120, 1121, 1142, 1151, 1164, 1186, 1189, 1198, 1217, 1236, 1241, 1262, 1273, 1287, 1307, 1314, 1328, 1342, 1348, 1362, 1369, 1384, 1395, 1396, 1398, 1418, 1419, 1422, 1443, 1448, 1488, 1496, 1500, 1502, 1513, 1515, 1521, 1522, 1718, 1775, 1775, 2928, 3006, 3039, 3042, 3051, 3053, 3061, 3076, 3085, 3108, 3118, 3118, 3124, 3128, 3133, 3138, 3156, 3166, 3180, 3642, 3806, 3809
Zero-point energy: 955.2 kJ/mol
Entropy at 298.15 K (vibrations below 60 cm^-1 counted as 60): 657.6 J/(mol K)
Rotational constants (GHz): 0.342, 0.230, 0.163

**C1=C[C@@H]2[C@H](C=C1)[C@@H]2C1CC1, C10H12**

Frequencies (harmonic, cm-1): 44, 138, 141, 273, 276, 328, 453, 478, 552, 591, 658, 728, 745, 779, 781, 812, 832, 844, 923, 928, 956, 964, 975, 980, 1001, 1006, 1035, 1049, 1071, 1088, 1123, 1134, 1160, 1191, 1202, 1203, 1228, 1270, 1318, 1362, 1399, 1433, 1471, 1474, 1476, 1523, 1608, 1679, 3140, 3143, 3145, 3158, 3167, 3173, 3179, 3191, 3199, 3202, 3226, 3240
Zero-point energy: 501.5 kJ/mol
Entropy at 298.15 K (vibrations below 60 cm^-1 counted as 60): 378.0 J/(mol K)
Rotational constants (GHz): 2.369, 1.057, 1.023